Vibrations of C=Cc1nsnc1O[C@@]12CCCCC[C@H]1CNC[C@H]2Br, C14H20BrN3OS, computed (gas phase, harmonic)

Frequencies (harmonic, cm-1): 21, 48, 54, 84, 93, 96, 146, 158, 168, 192, 194, 226, 228, 246, 280, 285, 323, 328, 351, 364, 425, 434, 467, 482, 511, 538, 557, 584, 608, 640, 646, 670, 727, 743, 780, 784, 793, 809, 821, 858, 868, 901, 917, 920, 941, 955, 967, 980, 1000, 1016, 1018, 1037, 1068, 1081, 1101, 1111, 1113, 1136, 1157, 1178, 1193, 1196, 1213, 1236, 1243, 1262, 1268, 1285, 1305, 1311, 1320, 1330, 1344, 1370, 1376, 1379, 1384, 1396, 1399, 1410, 1414, 1416, 1440, 1484, 1486, 1492, 1494, 1498, 1500, 1502, 1509, 1527, 1559, 1676, 3007, 3014, 3019, 3026, 3028, 3035, 3039, 3045, 3062, 3069, 3071, 3073, 3087, 3110, 3112, 3131, 3158, 3187, 3256, 3552
Zero-point energy: 209.5 kcal/mol
Entropy at 298.15 K (vibrations below 60 cm^-1 counted as 60): 581.2 J/(mol K)
Rotational constants (GHz): 0.324, 0.250, 0.192